# Electron affinities of radicals, calculated (gas phase, 298.15 K, machine-learned potential, ±2 kJ/mol)

radical	anion	electron affinity (kJ/mol)
[NH]C(=O)C1CCC1NO	[NH-]C(=O)C1CCC1NO	311
NC(=O)[C]1CCC1NO	NC(=O)[C-]1CCC1NO	173
NC(=O)C1CCC1[N]O	NC(=O)C1CCC1[N-]O	108
[NH]C(=O)C1CCCCS1	[NH-]C(=O)C1CCCCS1	286
NC(=O)[C]1CCCCS1	NC(=O)[C-]1CCCCS1	152
[NH]C(=O)C1CCCN1	[NH-]C(=O)C1CCCN1	293
NC(=O)[C]1CCCN1	NC(=O)[C-]1CCCN1	73
NC(=O)C1CCC[N]1	NC(=O)C1CCC[N-]1	126